Reaction thermochemistry, calculated (gas phase, 298.15 K, from a machine-learned potential, ±0.7 kcal/mol)

{"reaction": "ON=Cc1ccc(F)cc1 + nitric acid, O[N+](=O)[O-] ⇌ O=[N+]([O-])c1cc(C=NO)ccc1F + water, O", "reaction_enthalpy_kcal_per_mol": -22.7}
{"reaction": "C=CC(O)C(=O)OCC=O + hydrogen chloride, Cl ⇌ CC(Cl)C(O)C(=O)OCC=O", "reaction_enthalpy_kcal_per_mol": -17.3}
{"reaction": "[N-]=[N+]=CC1CCCC(C(N)=O)C1 + chlorine, ClCl ⇌ [N-]=[N+]=CC1CC(Cl)CC(C(N)=O)C1 + hydrogen chloride, Cl", "reaction_enthalpy_kcal_per_mol": -31.9}
{"reaction": "ON=C(Cl)CC(F)F + methane, C ⇌ CC(Cl)=NO + CC(F)F", "reaction_enthalpy_kcal_per_mol": -1.0}
{"reaction": "C#CCC(=O)c1cccc(O)c1 + hydrogen cyanide, C#N ⇌ C#CCC(O)(C#N)c1cccc(O)c1", "reaction_enthalpy_kcal_per_mol": -9.3}
{"reaction": "CC(CC=O)C(=O)O + methanol, CO ⇌ COC(=O)C(C)CC=O + water, O", "reaction_enthalpy_kcal_per_mol": -5.2}